Electron affinities of radicals, computed (gas phase, 298.15 K, machine-learned potential, ±0.02 eV)

radical,anion,electron affinity (eV)
C1CC2NC2CC[N]1,C1CC2NC2CC[N-]1,0.930
C1CC2[N]C2CCN1,C1CC2[N-]C2CCN1,1.037
CC(=O)NC1CO[C](C(=O)O)C1,CC(=O)NC1CO[C-](C(=O)O)C1,1.649
C=CCC(=O)[C](O)c1ccc(OC)cc1,C=CCC(=O)[C-](O)c1ccc(OC)cc1,1.708
[CH2]C(=O)NC1COC(C(=O)O)C1,[CH2-]C(=O)NC1COC(C(=O)O)C1,2.001
C=CN1C[C](C(C)=O)CC1=O,C=CN1C[C-](C(C)=O)CC1=O,2.102
CC(=O)OCO[CH]S(C)(=O)=O,CC(=O)OCO[CH-]S(C)(=O)=O,2.188
C=CN1CC(C(C)=O)[CH]C1=O,C=CN1CC(C(C)=O)[CH-]C1=O,2.224
CSC1=NC(C2CC2)=C[N]1,CSc1nc(C2CC2)c[n-]1,2.264
[CH2]C(=O)c1cc(C(C)=O)ccn1,[CH2-]C(=O)c1cc(C(C)=O)ccn1,2.277
C=C[CH]C(=O)C(O)c1ccc(OC)cc1,C=C[CH-]C(=O)C(O)c1ccc(OC)cc1,2.279
C=Cc1nc(CC)cc(C[O])n1,C=Cc1nc(CC)cc(C[O-])n1,2.420
[CH2]S(=O)(=O)COCOC(C)=O,[CH2-]S(=O)(=O)COCOC(C)=O,2.465
[CH2]C(=O)C1CC(=O)N(C=C)C1,C=CN1CC(C([CH2-])=O)CC1=O,2.468
[CH2]C(=O)c1ccnc(C(C)=O)c1,[CH2-]C(=O)c1ccnc(C(C)=O)c1,2.513
[CH2]C(=O)OCOCS(C)(=O)=O,[CH2-]C(=O)OCOCS(C)(=O)=O,2.605
C=CCC(=O)C([O])c1ccc(OC)cc1,C=CCC(=O)C([O-])c1ccc(OC)cc1,2.719
CC(=O)[N]C1COC(C(=O)O)C1,CC(=O)[N-]C1COC(C(=O)O)C1,3.256